# Geometry, computed (isolated molecules, Å, at the energy minimum)

## CP(C)[C@H](CC(=O)O)C(=O)O, C6H11O4P

22
CP(C)[C@H](CC(=O)O)C(=O)O C6H11O4P
C 0.454 1.459 2.293
P -0.720 1.271 0.898
C -1.759 -0.094 1.549
C 0.329 0.375 -0.366
C -0.519 0.092 -1.595
C 0.307 -0.436 -2.736
O 1.504 -0.552 -2.738
O -0.462 -0.764 -3.792
C 0.922 -0.898 0.155
O 0.399 -1.983 0.083
O 2.104 -0.705 0.771
H 0.851 0.511 2.653
H -0.076 1.957 3.105
H 1.283 2.096 1.991
H -1.178 -0.952 1.886
H -2.465 -0.425 0.789
H -2.334 0.302 2.386
H 1.141 1.058 -0.615
H -1.290 -0.646 -1.376
H -1.025 0.997 -1.932
H 0.137 -1.088 -4.475
H 2.397 -1.576 1.066

Rotational constants (GHz): 1.478, 0.635, 0.552

## CP(C)C[C@H](C#N)C(=O)O, C6H10NO2P

20
CP(C)C[C@H](C#N)C(=O)O C6H10NO2P
C -1.494 0.053 -1.848
P -1.543 0.435 -0.054
C -2.598 -0.959 0.502
C 0.080 -0.262 0.505
C 1.226 0.749 0.465
C 1.572 1.144 -0.904
N 1.813 1.425 -1.999
C 2.465 0.227 1.185
O 2.521 -0.815 1.775
O 3.476 1.103 1.108
H -0.793 0.709 -2.360
H -1.211 -0.985 -2.031
H -2.486 0.226 -2.263
H -3.607 -0.818 0.115
H -2.655 -0.970 1.590
H -2.219 -1.921 0.154
H -0.044 -0.566 1.544
H 0.349 -1.155 -0.062
H 0.928 1.662 0.990
H 4.220 0.719 1.590

Rotational constants (GHz): 1.850, 0.683, 0.537

## CP(C)C[C@H](C(=O)O)c1ccc(N)cc1, C11H16NO2P

31
CP(C)C[C@H](C(=O)O)c1ccc(N)cc1 C11H16NO2P
C -0.336 -2.337 -3.228
P 0.249 -1.908 -1.539
C 1.215 -0.405 -1.967
C -1.334 -1.175 -0.921
C -1.324 -0.906 0.585
C -2.673 -0.407 1.046
O -3.453 0.226 0.381
O -2.911 -0.723 2.335
C -0.268 0.106 0.980
C -0.381 1.444 0.602
C 0.621 2.355 0.897
C 1.769 1.951 1.584
N 2.805 2.854 1.831
C 1.884 0.614 1.965
C 0.874 -0.292 1.668
H -0.834 -1.493 -3.710
H -1.029 -3.175 -3.177
H 0.514 -2.640 -3.838
H 2.056 -0.706 -2.592
H 1.611 0.067 -1.069
H 0.611 0.321 -2.514
H -1.577 -0.259 -1.464
H -2.119 -1.901 -1.148
H -1.116 -1.832 1.121
H -3.761 -0.325 2.558
H -1.263 1.777 0.069
H 0.519 3.389 0.591
H 3.385 2.610 2.616
H 2.512 3.815 1.878
H 2.769 0.282 2.493
H 0.985 -1.327 1.963

Rotational constants (GHz): 0.609, 0.420, 0.290

## CP(C)CCC(=O)O, C5H11O2P

19
CP(C)CCC(=O)O C5H11O2P
C -0.627 1.190 1.777
P 0.922 0.359 1.238
C 0.880 -1.084 2.371
C 0.301 -0.476 -0.285
C 0.069 0.507 -1.419
C -0.303 -0.170 -2.709
O -0.336 -1.356 -2.904
O -0.602 0.732 -3.668
H -1.476 0.504 1.772
H -0.845 2.035 1.126
H -0.492 1.578 2.786
H 1.073 -0.751 3.390
H 1.663 -1.789 2.095
H -0.084 -1.594 2.342
H -0.617 -1.027 -0.067
H 1.048 -1.211 -0.590
H 0.962 1.106 -1.613
H -0.723 1.220 -1.183
H -0.812 0.225 -4.462

Rotational constants (GHz): 3.799, 0.727, 0.655

## CS(=O)(=O)[C@H](CCO)C(=O)O, C5H10O5S

21
CS(=O)(=O)[C@H](CCO)C(=O)O C5H10O5S
C 1.541 1.455 -1.726
S 1.153 0.688 -0.191
O 1.752 -0.625 -0.188
O 1.458 1.595 0.877
C -0.632 0.489 -0.210
C -1.149 0.115 1.190
C -0.364 -0.939 1.964
O -0.140 -2.125 1.201
C -1.056 -0.411 -1.378
O -1.171 0.062 -2.481
O -1.309 -1.684 -1.126
H 1.179 0.837 -2.541
H 2.626 1.529 -1.736
H 1.088 2.442 -1.748
H -1.004 1.479 -0.472
H -2.182 -0.215 1.066
H -1.168 1.020 1.796
H 0.589 -0.533 2.298
H -0.938 -1.226 2.842
H 0.727 -2.016 0.786
H -1.000 -1.939 -0.224

Rotational constants (GHz): 1.193, 1.044, 0.729

## CS(=O)(=O)[C@H](CN)C(=O)O, C4H9NO4S

19
CS(=O)(=O)[C@H](CN)C(=O)O C4H9NO4S
C -0.533 -0.716 2.406
S -1.024 -0.474 0.734
O -0.870 -1.714 0.023
O -2.296 0.189 0.720
C 0.162 0.695 0.044
C -0.237 0.958 -1.413
N 0.100 -0.184 -2.269
C 1.602 0.231 0.289
O 2.125 0.432 1.356
O 2.210 -0.386 -0.707
H -0.546 0.240 2.921
H 0.455 -1.163 2.438
H -1.284 -1.386 2.818
H 0.021 1.603 0.629
H -1.294 1.227 -1.437
H 0.337 1.817 -1.758
H -0.518 -0.964 -2.081
H 0.019 0.067 -3.244
H 1.571 -0.471 -1.469

Rotational constants (GHz): 1.536, 1.154, 0.840